## Enthalpies of homolysis (calculated, isolated molecules, 298.15 K, ±1.8 kJ/mol)

### CSCP(C)C

| bond | radicals formed | enthalpy of homolysis (kJ/mol) |
| --- | --- | --- |
| C-H | [CH2]P(C)CSC + [H] | 407.7 |
| C-H | [CH2]SCP(C)C + [H] | 393.0 |
| C-H | CS[CH]P(C)C + [H] | 376.0 |
| C-P | C[P]CSC + [CH3] | 310.6 |
| C-S | [CH3] + CP(C)C[S] | 304.0 |
| C-S | C[S] + [CH2]P(C)C | 286.1 |
| C-P | [CH2]SC + C[P]C | 275.6 |

### O=Cc1nncs1

| bond | radicals formed | enthalpy of homolysis (kJ/mol) |
| --- | --- | --- |
| C-H | O=Cc1nn[c]s1 + [H] | 479.2 |
| C-C | [CH]=O + [c]1nncs1 | 411.7 |
| C-H | O=[C]c1nncs1 + [H] | 390.2 |

### N#CCCN

| bond | radicals formed | enthalpy of homolysis (kJ/mol) |
| --- | --- | --- |
| C-C | [C]#N + [CH2]CN | 510.1 |
| N-H | N#CCC[NH] + [H] | 420.5 |
| C-H | N#C[CH]CN + [H] | 390.7 |
| C-H | N#CC[CH]N + [H] | 386.2 |
| C-N | [CH2]CC#N + [NH2] | 365.9 |
| C-C | [CH2]C#N + [CH2]N | 321.0 |